Geometry and vibrations (computed, isolated molecules, Å, at the energy minimum)

C=C[C@H](O/C=C\COC)c1ccc(Cl)cc1, C13H15ClO2

31
C=C[C@H](O/C=C\COC)c1ccc(Cl)cc1
C -2.369 -0.723 2.982
H 2.006 2.255 -2.650
H 0.335 -2.748 2.676
H 2.492 2.496 0.531
H 3.391 1.978 -3.730
C 3.048 0.748 -0.727
C -1.269 -0.366 0.857
H 0.098 2.233 0.427
H 0.468 -1.567 0.495
C -2.283 -0.064 1.760
H -3.153 -0.491 3.687
H -3.017 0.693 1.512
C -2.471 -1.592 -1.490
O 3.693 1.354 -1.836
H 3.850 0.467 -0.047
O 0.150 0.603 -0.857
C -1.788 -0.457 -1.614
H -1.735 1.287 -0.402
C 2.807 1.561 -2.914
C -1.202 0.330 -0.478
C -0.327 -1.337 1.191
Cl -1.505 -2.501 4.818
H -2.645 -2.048 -0.526
C -0.395 -1.999 2.409
C 2.090 1.669 -0.036
H -1.621 -0.019 -2.591
H 2.528 -0.159 -1.049
C -1.420 -1.686 3.294
C 0.763 1.557 -0.099
H 2.356 0.617 -3.235
H -2.873 -2.090 -2.360

Harmonic vibrations (cm^-1): 13, 27, 33, 44, 70, 88, 116, 150, 157, 170, 209, 249, 288, 311, 337, 356, 406, 408, 415, 469, 508, 558, 583, 599, 639, 692, 734, 746, 774, 833, 844, 858, 935, 943, 959, 962, 977, 986, 1000, 1002, 1021, 1035, 1089, 1107, 1120, 1124, 1129, 1176, 1186, 1194, 1222, 1230, 1274, 1303, 1315, 1326, 1327, 1341, 1377, 1386, 1437, 1444, 1454, 1477, 1495, 1503, 1517, 1531, 1624, 1647, 1694, 1714, 2984, 2999, 3022, 3060, 3102, 3138, 3148, 3152, 3169, 3174, 3194, 3199, 3212, 3214, 3246
Zero-point energy: 659.6 kJ/mol
Entropy at 298.15 K (vibrations below 60 cm^-1 counted as 60): 547.5 J/(mol K)
Rotational constants (GHz): 0.795, 0.219, 0.189

C=C[C@H](O/C=C\COC)c1cccs1, C11H14O2S

28
C=C[C@H](O/C=C\COC)c1cccs1
H 1.212 2.710 -1.398
H -1.769 -1.135 1.047
C 0.515 3.098 1.091
C 0.047 -2.900 0.154
H 1.343 1.769 2.668
C 1.747 -2.657 -1.396
H 0.211 -0.258 2.027
H 2.178 1.643 -0.360
H -3.942 -1.416 0.148
C 2.019 2.682 -0.658
C 1.164 -3.497 -0.492
C 0.056 0.668 1.485
H -2.009 -0.080 -1.832
H 2.929 3.073 -1.104
H 1.522 -4.495 -0.289
C -0.196 -1.625 -0.276
H -0.556 -3.389 0.905
H -4.327 -0.834 -1.563
C -3.604 -0.951 -0.769
H 0.279 3.900 1.789
S 0.948 -1.144 -1.468
C 0.670 1.802 1.823
O -0.816 0.602 0.437
H 2.613 -2.838 -2.010
C -1.306 -0.710 0.150
O 1.714 3.503 0.448
C -2.346 -0.545 -0.913
H -0.295 3.023 0.360

Harmonic vibrations (cm^-1): 12, 28, 41, 59, 68, 98, 122, 160, 170, 209, 231, 288, 309, 361, 405, 419, 432, 529, 570, 591, 609, 657, 709, 714, 745, 756, 776, 843, 874, 916, 937, 940, 948, 956, 983, 1000, 1009, 1060, 1099, 1105, 1123, 1164, 1184, 1188, 1214, 1225, 1244, 1272, 1308, 1322, 1325, 1330, 1382, 1400, 1444, 1466, 1477, 1480, 1495, 1504, 1518, 1577, 1697, 1716, 2995, 3021, 3028, 3059, 3100, 3137, 3148, 3162, 3168, 3200, 3207, 3225, 3243, 3254
Zero-point energy: 596.6 kJ/mol
Entropy at 298.15 K (vibrations below 60 cm^-1 counted as 60): 519.4 J/(mol K)
Rotational constants (GHz): 0.797, 0.415, 0.328

C=C[C@H](O/C=C\Cc1ccccc1)C(=O)OC, C14H16O3

33
C=C[C@H](O/C=C\Cc1ccccc1)C(=O)OC
H 0.179 1.340 -2.925
H -1.371 -0.204 5.829
H -2.603 1.122 0.508
O 0.330 0.678 -0.977
H -0.449 -1.063 0.637
C 0.947 1.186 3.789
C 0.453 0.750 2.567
C 2.068 0.412 -2.583
C 2.975 0.443 -1.612
C 0.588 0.505 -2.343
H -0.623 -1.814 -5.841
C 0.293 0.844 4.970
H 0.957 1.022 1.647
C -0.081 -0.772 -2.851
H -0.038 -2.831 -4.494
H 4.027 0.368 -1.843
C -1.658 0.639 0.297
H -1.277 1.952 -1.331
O -0.511 -1.650 -2.158
H -2.239 -0.982 3.653
O -0.098 -0.779 -4.192
H 0.679 1.182 5.922
C -0.938 1.133 -0.705
C -0.644 -1.972 -4.769
H 2.683 0.546 -0.577
C -1.346 -0.372 3.689
H -1.661 -2.127 -4.421
C -1.221 -0.503 1.164
H 2.357 0.302 -3.619
C -0.698 -0.038 2.503
C -0.855 0.066 4.917
H -2.064 -1.176 1.324
H 1.842 1.792 3.823

Harmonic vibrations (cm^-1): 15, 20, 22, 40, 62, 76, 100, 133, 150, 160, 188, 226, 259, 280, 326, 348, 368, 410, 419, 476, 501, 560, 586, 617, 628, 675, 689, 711, 758, 773, 800, 841, 860, 925, 931, 936, 940, 955, 980, 988, 1001, 1004, 1016, 1018, 1039, 1047, 1051, 1098, 1128, 1171, 1186, 1192, 1199, 1217, 1220, 1226, 1239, 1281, 1310, 1319, 1320, 1341, 1365, 1383, 1429, 1446, 1478, 1486, 1490, 1497, 1509, 1532, 1632, 1653, 1694, 1719, 1819, 3005, 3054, 3068, 3106, 3144, 3151, 3163, 3169, 3170, 3183, 3184, 3186, 3188, 3192, 3205, 3260
Zero-point energy: 711.3 kJ/mol
Entropy at 298.15 K (vibrations below 60 cm^-1 counted as 60): 558.1 J/(mol K)
Rotational constants (GHz): 1.036, 0.211, 0.189

C=C[C@H](O/C=C/Cc1ccccc1)C1CCC1, C16H20O

37
C=C[C@H](O/C=C/Cc1ccccc1)C1CCC1
H -3.385 1.903 -2.789
H 2.704 -4.036 4.694
H 0.565 -3.605 3.523
H 2.289 -1.915 -0.742
H 4.793 -1.925 1.608
C -1.355 3.492 -2.116
C 2.643 -1.268 0.064
H -3.089 4.789 -1.795
C 2.695 -3.482 3.766
C 1.764 -0.058 0.142
H -2.985 4.271 -3.487
C 1.493 -3.239 3.106
C -2.205 0.105 -0.336
C 3.866 -2.293 2.027
C -3.318 2.620 -1.969
H 1.999 0.702 0.878
H -3.414 -1.620 -0.228
H -1.284 0.674 -2.171
H -0.656 4.196 -1.673
H -0.883 3.012 -2.974
H -4.248 2.601 -1.407
C -1.997 2.436 -1.192
H 0.402 -0.643 -1.370
C 3.882 -3.006 3.223
C -1.385 1.059 -1.147
O -0.080 1.220 -0.582
C -2.809 -0.968 -0.842
H -2.716 -1.218 -1.891
H 4.820 -3.186 3.729
H 3.665 -0.979 -0.190
C -2.779 3.983 -2.459
H -2.088 2.821 -0.175
H 0.544 -2.321 1.413
C 0.695 0.101 -0.634
H -2.295 0.344 0.719
C 1.482 -2.523 1.917
C 2.669 -2.045 1.361

Harmonic vibrations (cm^-1): 8, 18, 24, 52, 68, 82, 87, 132, 148, 168, 232, 255, 279, 292, 318, 385, 408, 410, 443, 475, 494, 569, 595, 628, 649, 705, 710, 759, 787, 799, 818, 848, 859, 911, 912, 929, 933, 937, 944, 948, 964, 988, 997, 1003, 1018, 1019, 1029, 1050, 1072, 1094, 1104, 1116, 1165, 1171, 1181, 1198, 1204, 1206, 1220, 1226, 1245, 1258, 1261, 1271, 1283, 1289, 1304, 1317, 1322, 1337, 1344, 1366, 1376, 1411, 1464, 1480, 1483, 1490, 1490, 1518, 1532, 1633, 1653, 1691, 1727, 2985, 3028, 3053, 3056, 3064, 3070, 3071, 3118, 3126, 3136, 3137, 3141, 3158, 3169, 3171, 3172, 3185, 3194, 3206, 3235
Zero-point energy: 837.8 kJ/mol
Entropy at 298.15 K (vibrations below 60 cm^-1 counted as 60): 555.1 J/(mol K)
Rotational constants (GHz): 1.245, 0.162, 0.150

C=C[C@H](O/C=C\Cc1ccccc1)C1CCC1, C16H20O

37
C=C[C@H](O/C=C\Cc1ccccc1)C1CCC1
C -2.652 -0.266 -1.286
H -2.954 0.183 1.324
C -3.882 -0.695 -0.454
C 2.075 -1.263 1.096
C 1.122 0.856 2.006
H -3.882 -1.697 -0.031
C 3.894 -2.327 -0.749
C 1.101 -0.646 2.072
C 1.727 -1.397 -0.249
H 0.743 -1.083 -0.572
H -1.754 2.723 0.370
H 3.622 -1.580 2.546
C 0.288 1.573 1.252
H 2.343 -2.025 -2.204
H 4.595 -2.740 -1.461
H 0.848 2.337 -2.816
C 3.343 -1.672 1.503
H -2.718 -0.322 -2.370
H -3.381 1.788 -1.236
C -0.781 2.361 -1.492
H 0.335 2.654 1.196
H -4.445 1.050 0.887
H -1.332 3.096 -2.070
H 1.349 -0.970 3.083
H -1.751 -0.777 -0.950
C 4.248 -2.201 0.588
C 0.415 1.948 -1.906
H 0.988 1.221 -1.346
H 1.874 1.396 2.562
O -0.677 0.978 0.496
C -3.599 0.486 0.500
C -1.487 1.867 -0.263
H 5.227 -2.517 0.922
H 0.094 -0.999 1.850
H -4.807 -0.543 -1.008
C 2.629 -1.924 -1.166
C -2.760 1.127 -0.626

Harmonic vibrations (cm^-1): 14, 24, 44, 60, 72, 90, 108, 133, 137, 202, 234, 262, 287, 316, 360, 372, 412, 446, 495, 538, 562, 597, 618, 628, 676, 712, 728, 735, 763, 778, 815, 837, 861, 903, 918, 922, 929, 940, 949, 954, 968, 980, 988, 989, 1004, 1018, 1021, 1040, 1050, 1052, 1078, 1098, 1123, 1159, 1171, 1193, 1197, 1206, 1217, 1228, 1254, 1256, 1261, 1274, 1280, 1284, 1314, 1326, 1335, 1336, 1363, 1368, 1393, 1432, 1453, 1482, 1488, 1488, 1491, 1518, 1531, 1632, 1652, 1691, 1715, 2979, 3049, 3059, 3066, 3069, 3074, 3099, 3117, 3128, 3139, 3146, 3158, 3167, 3168, 3172, 3184, 3192, 3200, 3205, 3247
Zero-point energy: 840.0 kJ/mol
Entropy at 298.15 K (vibrations below 60 cm^-1 counted as 60): 545.1 J/(mol K)
Rotational constants (GHz): 0.790, 0.251, 0.248

C=C[C@H](O/C=C/Cc1ccccc1)c1ccco1, C16H16O2

34
C=C[C@H](O/C=C/Cc1ccccc1)c1ccco1
C 1.746 -3.460 1.462
H -2.442 -2.018 -1.479
H -3.225 1.837 -0.276
C -1.321 4.009 -2.040
H 2.781 -4.264 -0.184
H 1.389 -3.605 2.475
C 0.071 2.473 -0.785
H 1.798 2.598 0.475
C -0.065 3.546 -1.667
C 1.854 0.140 1.211
H -0.997 1.023 0.383
C 2.427 -4.410 0.828
C -2.466 3.398 -1.540
C -2.301 -1.737 0.734
O 1.896 -1.134 1.691
C 1.392 -2.151 0.829
H -3.307 -1.573 1.075
H -1.010 -1.625 2.583
H -3.444 3.753 -1.833
H 0.823 4.020 -2.066
O -0.565 -2.119 -0.615
H 1.864 -2.083 -0.155
C 1.487 0.549 -0.004
H 2.173 0.837 1.974
C -1.083 1.865 -0.291
C -2.342 2.324 -0.666
H -1.406 4.841 -2.725
C -0.088 -2.001 0.654
H 2.644 -5.356 1.300
H 1.146 -0.151 -0.755
H 2.140 2.199 -1.195
C -1.105 -1.769 1.522
C 1.449 2.000 -0.372
C -1.914 -1.955 -0.546

Harmonic vibrations (cm^-1): 23, 25, 32, 47, 70, 76, 108, 161, 174, 212, 236, 243, 312, 317, 366, 388, 412, 439, 465, 481, 586, 608, 626, 638, 676, 704, 711, 746, 749, 796, 798, 824, 838, 863, 880, 897, 906, 934, 946, 948, 966, 986, 991, 1005, 1009, 1018, 1018, 1029, 1050, 1099, 1103, 1124, 1154, 1170, 1182, 1194, 1199, 1216, 1227, 1240, 1257, 1291, 1311, 1328, 1338, 1346, 1354, 1366, 1380, 1435, 1467, 1477, 1487, 1531, 1539, 1631, 1632, 1652, 1697, 1710, 3021, 3039, 3060, 3148, 3166, 3172, 3174, 3184, 3187, 3191, 3192, 3204, 3243, 3258, 3269, 3294
Zero-point energy: 731.4 kJ/mol
Entropy at 298.15 K (vibrations below 60 cm^-1 counted as 60): 544.1 J/(mol K)
Rotational constants (GHz): 0.791, 0.252, 0.209